Conformers, calculated (gas phase, atoms numbered as in the SMILES, hydrogens last, ±0.1 kcal/mol):

**CS(=O)(=O)[C@]1(O)CCC[C@]2(C(F)F)[C@H](B(O)O)CO[C@H]2NC1**

| conformer | shape | energy above the lowest (kcal/mol) |
| --- | --- | --- |
| 1 | C1-S2-C5-O6 60°; S2-C5-O6-H26 55°; C9-C10-C11-F12 -64°; C10-C14-B15-O16 75°; C14-B15-O16-H35 -1° | 0.00 |
| 2 | C1-S2-C5-O6 -64°; S2-C5-O6-H26 -59°; C9-C10-C11-F12 -66°; C10-C14-B15-O16 -78°; C14-B15-O16-H35 179° | 2.26 |
| 3 | C1-S2-C5-O6 46°; S2-C5-O6-H26 135°; C9-C10-C11-F12 -174°; C10-C14-B15-O16 -77°; C14-B15-O16-H35 -179°; hydrogen bond O6-H···N21 2.11 Å | 2.41 |
| 4 | C1-S2-C5-O6 -44°; S2-C5-O6-H26 155°; C9-C10-C11-F12 -63°; C10-C14-B15-O16 104°; C14-B15-O16-H35 -179°; hydrogen bond O6-H···N21 2.16 Å | 4.47 |
| 5 | C1-S2-C5-O6 -61°; S2-C5-O6-H26 -62°; C9-C10-C11-F12 -179°; C10-C14-B15-O16 -62°; C14-B15-O16-H35 -179° | 5.74 |

**CS(=O)(=O)[C@]1(O)CCC[C@]2(C(F)F)[C@@H](NC1)OC[C@@H]2B(O)O**

| conformer | shape | energy above the lowest (kcal/mol) |
| --- | --- | --- |
| 1 | C1-S2-C5-O6 -62°; S2-C5-O6-H26 -58°; C9-C10-C11-F12 178°; C18-C19-B20-O21 169°; C19-B20-O21-H41 3° | 0.00 |
| 2 | C1-S2-C5-O6 -57°; S2-C5-O6-H26 -58°; C9-C10-C11-F12 -58°; C18-C19-B20-O21 -52°; C19-B20-O21-H41 180° | 1.47 |
| 3 | C1-S2-C5-O6 -178°; S2-C5-O6-H26 55°; C9-C10-C11-F12 56°; C18-C19-B20-O21 143°; C19-B20-O21-H41 -1° | 3.23 |
| 4 | C1-S2-C5-O6 70°; S2-C5-O6-H26 52°; C9-C10-C11-F12 -58°; C18-C19-B20-O21 -59°; C19-B20-O21-H41 178° | 3.65 |
| 5 | C1-S2-C5-O6 -45°; S2-C5-O6-H26 115°; C9-C10-C11-F12 176°; C18-C19-B20-O21 -26°; C19-B20-O21-H41 -180°; hydrogen bond O6-H···N15 1.99 Å | 5.18 |

**CS(=O)(=O)[C@]1(O)CCCC[C@H](SC=O)C1**

| conformer | shape | energy above the lowest (kcal/mol) |
| --- | --- | --- |
| 1 | C1-S2-C5-O6 56°; S2-C5-O6-H19 83°; C10-C11-S12-C13 163°; C11-S12-C13-O14 0°; hydrogen bond O6-H···O14 1.99 Å | 0.00 |
| 2 | C1-S2-C5-O6 46°; S2-C5-O6-H19 99°; C10-C11-S12-C13 170°; C11-S12-C13-O14 0°; hydrogen bond O6-H···O14 1.98 Å | 1.12 |
| 3 | C1-S2-C5-O6 -44°; S2-C5-O6-H19 95°; C10-C11-S12-C13 165°; C11-S12-C13-O14 1°; hydrogen bond O6-H···O14 1.94 Å | 1.71 |
| 4 | C1-S2-C5-O6 -50°; S2-C5-O6-H19 119°; C10-C11-S12-C13 169°; C11-S12-C13-O14 1°; hydrogen bond O6-H···O14 1.94 Å | 2.81 |

**CS(=O)(=O)[C@]1(O)CCCC[C@@H](SC=O)C1**

| conformer | shape | energy above the lowest (kcal/mol) |
| --- | --- | --- |
| 1 | C1-S2-C5-O6 66°; S2-C5-O6-H19 56°; C10-C11-S12-C13 -77°; C11-S12-C13-O14 1° | 0.00 |
| 2 | C1-S2-C5-O6 -64°; S2-C5-O6-H19 -56°; C10-C11-S12-C13 -76°; C11-S12-C13-O14 0° | 0.75 |
| 3 | C1-S2-C5-O6 47°; S2-C5-O6-H19 95°; C10-C11-S12-C13 72°; C11-S12-C13-O14 1°; hydrogen bond O6-H···O14 1.86 Å | 0.79 |
| 4 | C1-S2-C5-O6 -61°; S2-C5-O6-H19 -62°; C10-C11-S12-C13 -78°; C11-S12-C13-O14 -1° | 1.17 |
| 5 | C1-S2-C5-O6 64°; S2-C5-O6-H19 51°; C10-C11-S12-C13 -83°; C11-S12-C13-O14 0° | 1.70 |

**CS(=O)(=O)C1(O)CCCCC1**

| conformer | shape | energy above the lowest (kcal/mol) |
| --- | --- | --- |
| 1 | C1-S2-C5-O6 -62°; S2-C5-O6-H15 -58°; S2 on C5 equatorial; O6 on C5 axial | 0.00 |
| 2 | C1-S2-C5-O6 -62°; S2-C5-O6-H15 -56°; S2 on C5 axial; O6 on C5 equatorial | 1.45 |
| 3 | C1-S2-C5-O6 -165°; S2-C5-O6-H15 49°; S2 on C5 equatorial; O6 on C5 axial; hydrogen bond O6-H···O4 2.23 Å | 3.12 |
| 4 | C1-S2-C5-O6 -63°; S2-C5-O6-H15 -60° | 4.95 |
| 5 | C1-S2-C5-O6 -63°; S2-C5-O6-H15 -57° | 5.35 |

**CS(=O)(=O)[C@]1(O)NCN[C@H]1C[C@@H](CN)Cc1ncnc(O)n1**

| conformer | shape | energy above the lowest (kcal/mol) |
| --- | --- | --- |
| 1 | C1-S2-C5-O6 -44°; S2-C5-O6-H26 -92°; N9-C10-C11-C12 -157°; C10-C11-C12-C13 62°; C11-C12-C13-N14 -106° | 0.00 |
| 2 | C1-S2-C5-O6 -41°; S2-C5-O6-H26 -103°; N9-C10-C11-C12 -54°; C10-C11-C12-C13 -178°; C11-C12-C13-N14 68° | 0.11 |
| 3 | C1-S2-C5-O6 44°; S2-C5-O6-H26 -105°; N9-C10-C11-C12 -64°; C10-C11-C12-C13 179°; C11-C12-C13-N14 -171°; hydrogen bond N7-H···O3 2.29 Å | 0.81 |
| 4 | C1-S2-C5-O6 -50°; S2-C5-O6-H26 -81°; N9-C10-C11-C12 -89°; C10-C11-C12-C13 -76°; C11-C12-C13-N14 73° | 0.96 |
| 5 | C1-S2-C5-O6 -40°; S2-C5-O6-H26 -124°; N9-C10-C11-C12 -69°; C10-C11-C12-C13 78°; C11-C12-C13-N14 59°; hydrogen bond N9-H···O4 2.25 Å | 1.83 |